Relaxed molecules: calculated positions (Å); atoms in the order of the SMILES, hydrogens last

**CC(=O)/C=C/C=C\C=C/NC(C)=O**

Bonds of each atom but hydrogen, with their lengths:
C1: C2 1.510, H14 1.090, H15 1.090, H16 1.084
C2: C1 1.510, O3 1.218, C4 1.474
O3: C2 1.218
C4: C2 1.474, C5 1.346, H17 1.084
C5: C4 1.346, C6 1.445, H18 1.083
C6: C5 1.445, C7 1.353, H19 1.083
C7: C6 1.353, C8 1.443, H20 1.084
C8: C7 1.443, C9 1.346, H21 1.080
C9: C8 1.346, N10 1.385, H22 1.079
N10: C9 1.385, C11 1.380, H23 1.003
C11: N10 1.380, C12 1.506, O13 1.213
C12: C11 1.506, H24 1.088, H25 1.085, H26 1.089
O13: C11 1.213

Angles: C1–C2–O3 121°, C1–C2–C4 119°, O3–C2–C4 120°, C2–C4–C5 124°, C4–C5–C6 123°, C5–C6–C7 126°, C6–C7–C8 126°, C7–C8–C9 125°, C8–C9–N10 125°, C9–N10–C11 122°, N10–C11–C12 115°, N10–C11–O13 122°, C12–C11–O13 123°

C4=C5 E: C2 and C6 on opposite sides
C6=C7 Z: C5 and C8 on the same side
C8=C9 Z: C7 and N10 on the same side

atom	x (Å)	y (Å)	z (Å)
C1	4.412	1.389	-1.325
C2	4.214	2.172	-0.049
O3	5.079	2.921	0.369
C4	2.952	2.024	0.699
C5	1.933	1.228	0.325
C6	0.709	1.115	1.084
C7	-0.349	0.336	0.759
C8	-0.458	-0.524	-0.394
C9	-1.529	-1.280	-0.701
N10	-2.698	-1.354	0.038
C11	-3.755	-2.157	-0.338
C12	-4.924	-2.152	0.611
O13	-3.724	-2.831	-1.346
H14	4.344	0.318	-1.132
H15	3.644	1.646	-2.054
H16	5.391	1.624	-1.728
H17	2.889	2.618	1.603
H18	2.027	0.647	-0.584
H19	0.649	1.712	1.986
H20	-1.192	0.372	1.440
H21	0.374	-0.581	-1.081
H22	-1.551	-1.904	-1.581
H23	-2.789	-0.816	0.880
H24	-4.955	-1.264	1.239
H25	-5.839	-2.225	0.032
H26	-4.856	-3.031	1.250

**CC(=O)OC(=O)Cc1ccc([N+](=O)[O-])cc1**

Bonds of each atom but hydrogen, with their lengths:
C1: C2 1.493, H17 1.088, H18 1.083, H19 1.089
C2: C1 1.493, O3 1.199, O4 1.368
O3: C2 1.199
O4: C2 1.368, C5 1.395
C5: O4 1.395, O6 1.190, C7 1.512
O6: C5 1.190
C7: C5 1.512, C8 1.507, H20 1.088, H21 1.089
C8: C7 1.507, C9 1.393, C16 1.398
C9: C8 1.393, C10 1.389, H22 1.081
C10: C9 1.389, C11 1.385, H23 1.079
C11: C10 1.385, N12 1.470, C15 1.387
N12: C11 1.470, O13 1.222, O14 1.221
O13: N12 1.222
O14: N12 1.221
C15: C11 1.387, C16 1.386, H24 1.078
C16: C8 1.398, C15 1.386, H25 1.082

Angles: C1–C2–O3 127°, C1–C2–O4 110°, O3–C2–O4 123°, C2–O4–C5 120°, O4–C5–O6 118°, O4–C5–C7 117°, O6–C5–C7 125°, C5–C7–C8 113°, C7–C8–C9 121°, C7–C8–C16 120°, C9–C8–C16 119°, C8–C9–C10 121°, C9–C10–C11 118°, C10–C11–N12 119°, C10–C11–C15 122°, N12–C11–C15 119°, C11–N12–O13 117°, C11–N12–O14 118°, O13–N12–O14 125°, C11–C15–C16 118°, C8–C16–C15 121°

atom	x (Å)	y (Å)	z (Å)
C1	2.602	0.395	-1.620
C2	1.213	0.443	-2.166
O3	0.611	1.423	-2.504
O4	0.698	-0.821	-2.261
C5	-0.668	-1.013	-2.467
O6	-1.009	-1.873	-3.216
C7	-1.603	-0.184	-1.616
C8	-1.152	-0.081	-0.182
C9	-0.774	1.142	0.367
C10	-0.345	1.224	1.686
C11	-0.301	0.063	2.440
N12	0.158	0.139	3.834
O13	0.504	1.233	4.255
O14	0.167	-0.895	4.483
C15	-0.676	-1.170	1.927
C16	-1.100	-1.232	0.609
H17	3.201	-0.304	-2.200
H18	3.037	1.387	-1.646
H19	2.565	0.027	-0.596
H20	-1.680	0.804	-2.065
H21	-2.573	-0.673	-1.686
H22	-0.806	2.035	-0.241
H23	-0.047	2.161	2.130
H24	-0.629	-2.047	2.552
H25	-1.392	-2.184	0.187